**Computed enthalpies of homolysis (gas phase, 298.15 K, some bonds left out, machine-learned potential, ±2 kJ/mol)**

CC1CSC([N+](=O)[O-])Cc2cc([N+](=O)[O-])c(OC#N)nc21

bond	radicals formed	enthalpy of homolysis (kJ/mol)
C-C	methyl radical ([CH3]) + N#COc1nc2c(cc1[N+](=O)[O-])CC([N+](=O)[O-])SC[CH]2	328.6
C-O	CC1CSC([N+](=O)[O-])Cc2cc([N+](=O)[O-])[c]nc21 + N#C[O]	306.7
C-O	CC1CSC([N+](=O)[O-])Cc2cc([N+](=O)[O-])c([O])nc21 + [C]#N	378.2
C-H	[CH2]C1CSC([N+](=O)[O-])Cc2cc([N+](=O)[O-])c(OC#N)nc21 + hydrogen atom ([H])	434.6
C-H	C[C]1CSC([N+](=O)[O-])Cc2cc([N+](=O)[O-])c(OC#N)nc21 + hydrogen atom ([H])	358.1
C-H	CC1[CH]SC([N+](=O)[O-])Cc2cc([N+](=O)[O-])c(OC#N)nc21 + hydrogen atom ([H])	399.0
C-H	CC1CS[C]([N+](=O)[O-])Cc2cc([N+](=O)[O-])c(OC#N)nc21 + hydrogen atom ([H])	377.8
C-H	CC1CSC([N+](=O)[O-])[CH]c2cc([N+](=O)[O-])c(OC#N)nc21 + hydrogen atom ([H])	398.6
C-H	CC1CSC([N+](=O)[O-])Cc2[c]c([N+](=O)[O-])c(OC#N)nc21 + hydrogen atom ([H])	486.9

C#CC(C)(C)CN

bond	radicals formed	enthalpy of homolysis (kJ/mol)
C-C	[C]#C + C[C](C)CN	516.9
C-C	C#C[C](C)CN + methyl radical ([CH3])	325.0
C-C	C#C[C](C)C + [CH2]N	293.6
C-N	C#CC([CH2])(C)C + amino radical ([NH2])	368.6
C-H	[C]#CC(C)(C)CN + hydrogen atom ([H])	555.7
C-H	C#CC([CH2])(C)CN + hydrogen atom ([H])	431.5
C-H	C#CC(C)(C)[CH]N + hydrogen atom ([H])	388.8
N-H	C#CC(C)(C)C[NH] + hydrogen atom ([H])	421.3